A relaxed molecule: computed positions (Å); atoms in the order of the SMILES, hydrogens last

atom  x (Å)   y (Å)   z (Å)
C1    -2.999  2.772   2.408
C2    -2.599  2.173   1.278
C3    -1.426  1.332   1.185
C4    -1.026  0.731   0.045
C5    0.143   -0.108  -0.056
C6    0.521   -0.709  -1.203
C7    1.687   -1.566  -1.359
C8    1.954   -2.115  -2.556
C9    2.565   -1.816  -0.169
H10   -3.883  3.392   2.435
H11   -2.443  2.652   3.329
H12   -3.174  2.311   0.368
H13   -0.846  1.187   2.091
H14   -1.610  0.880   -0.859
H15   0.727   -0.248  0.846
H16   -0.082  -0.554  -2.091
H17   2.811   -2.755  -2.703
H18   1.313   -1.929  -3.408
H19   2.975   -0.880  0.214
H20   3.392   -2.471  -0.432
H21   2.001   -2.279  0.641

Bonds of each atom but hydrogen, with their lengths:
C1: C2 1.340, H10 1.080, H11 1.082
C2: C1 1.340, C3 1.446, H12 1.085
C3: C2 1.446, C4 1.349, H13 1.085
C4: C3 1.349, C5 1.442, H14 1.086
C5: C4 1.442, C6 1.349, H15 1.084
C6: C5 1.349, C7 1.455, H16 1.085
C7: C6 1.455, C8 1.344, C9 1.500
C8: C7 1.344, H17 1.080, H18 1.082
C9: C7 1.500, H19 1.091, H20 1.087, H21 1.090

Double bonds: C1=C2, C3=C4, C5=C6, C7=C8

SMILES: C=C/C=C/C=C/C(=C)C